Bond dissociation enthalpies (calculated, gas phase, 298.15 K, machine-learned potential, ±2 kJ/mol)

O=Cc1cc(F)cc(C(F)(F)F)c1

bond: radicals formed | bond dissociation enthalpy (kJ/mol)
C-H: O=[C]c1cc(F)cc(C(F)(F)F)c1 + hydrogen atom, [H] | 384
C-C: formyl radical, [CH]=O + Fc1c[c]cc(C(F)(F)F)c1 | 412
C-C: O=Cc1c[c]cc(F)c1 + F[C](F)F | 457
C-H: O=Cc1[c]c(C(F)(F)F)cc(F)c1 + hydrogen atom, [H] | 485
C-H: O=Cc1[c]c(F)cc(C(F)(F)F)c1 + hydrogen atom, [H] | 489
C-H: O=Cc1cc(F)[c]c(C(F)(F)F)c1 + hydrogen atom, [H] | 490
C-F: O=Cc1cc(F)cc([C](F)F)c1 + fluorine atom, [F] | 495
C-F: O=Cc1c[c]cc(C(F)(F)F)c1 + fluorine atom, [F] | 527

O=[N+]([O-])c1cc(S)cc(Cl)c1

C-N: O=[N+][O-] + Sc1c[c]cc(Cl)c1 | 300
S-H: O=[N+]([O-])c1cc([S])cc(Cl)c1 + hydrogen atom, [H] | 345
C-S: O=[N+]([O-])c1c[c]cc(Cl)c1 + sulfanyl radical, [SH] | 368
C-Cl: O=[N+]([O-])c1c[c]cc(S)c1 + chlorine atom, [Cl] | 402
C-H: O=[N+]([O-])c1cc(S)[c]c(Cl)c1 + hydrogen atom, [H] | 482
C-H: O=[N+]([O-])c1[c]c(S)cc(Cl)c1 + hydrogen atom, [H] | 486
C-H: O=[N+]([O-])c1[c]c(Cl)cc(S)c1 + hydrogen atom, [H] | 494

Brc1ccccc1Br

C-Br: bromine atom, [Br] + Brc1[c]cccc1 | 340
C-H: Brc1c[c]ccc1Br + hydrogen atom, [H] | 475
C-H: Brc1[c]cccc1Br + hydrogen atom, [H] | 475

Brc1ccccc1Cc1ccccc1

C-Br: bromine atom, [Br] + [c]1ccccc1Cc1ccccc1 | 346
C-H: Brc1ccccc1[CH]c1ccccc1 + hydrogen atom, [H] | 351
C-C: [CH2]c1ccccc1Br + phenyl radical, [c]1ccccc1 | 381
C-C: Brc1[c]cccc1 + benzyl radical, [CH2]c1ccccc1 | 387
C-H: Brc1ccccc1Cc1c[c]ccc1 + hydrogen atom, [H] | 471
C-H: Brc1ccc[c]c1Cc1ccccc1 + hydrogen atom, [H] | 471
C-H: Brc1ccccc1Cc1[c]cccc1 + hydrogen atom, [H] | 472
C-H: Brc1ccccc1Cc1cc[c]cc1 + hydrogen atom, [H] | 472
C-H: Brc1cc[c]cc1Cc1ccccc1 + hydrogen atom, [H] | 473
C-H: Brc1c[c]ccc1Cc1ccccc1 + hydrogen atom, [H] | 473
C-H: Brc1[c]cccc1Cc1ccccc1 + hydrogen atom, [H] | 475